Tautomers (calculated, isolated molecules, 298.15 K, ±0.04 eV)

tautomer A: tautomer B; ΔH (A to B) (eV); ΔG (A to B) (eV)
- CCC1=C(F)C(Oc2cc3ccc(F)cc3nn2)C(=NN)N1: CCc1[nH]c(NN)c(Oc2cc3ccc(F)cc3nn2)c1F; 0.100; 0.069
- CCC1=C(F)C(Oc2cc3ccc(F)cc3nn2)C(NN)=N1: CCc1[nH]c(NN)c(Oc2cc3ccc(F)cc3nn2)c1F; 0.004; -0.008
- CCc1c(C(O)=Nc2cnc(C(C)=O)[nH]2)cccc1C(C)(C)C: CCc1c(C(=O)Nc2c[nH]c(C(C)=O)n2)cccc1C(C)(C)C; -0.649; -0.647
- C=C(O)c1ncc(NC(=O)c2cccc(C(C)(C)C)c2CC)[nH]1: CCc1c(C(=O)Nc2c[nH]c(C(C)=O)n2)cccc1C(C)(C)C; -0.596; -0.640
- CCc1c(C(O)=Nc2c[nH]c(C(C)=O)n2)cccc1C(C)(C)C: CCc1c(C(=O)Nc2c[nH]c(C(C)=O)n2)cccc1C(C)(C)C; -0.369; -0.387
- CCc1c(C(=O)Nc2cnc(C(C)=O)[nH]2)cccc1C(C)(C)C: CCc1c(C(=O)Nc2c[nH]c(C(C)=O)n2)cccc1C(C)(C)C; -0.109; -0.111
- CCc1c(C(F)(F)F)cc2nn[nH]c2c1CCc1ccccc1: CCc1c(C(F)(F)F)cc2n[nH]nc2c1CCc1ccccc1; -0.008; -0.001
- CCc1c(C(F)(F)F)cc2[nH]nnc2c1CCc1ccccc1: CCc1c(C(F)(F)F)cc2n[nH]nc2c1CCc1ccccc1; 0.010; 0.017
- C=C1NC(C(F)F)=c2c(P(C)C)c3c(cc2=C1CC)CC(Cl)CC3: CCc1c(C)nc(C(F)F)c2c(P(C)C)c3c(cc12)CC(Cl)CC3; -1.245; -1.241
- CCc1c(C=C(O)n2cncn2)ncnc1SC: CCc1c(CC(=O)n2cncn2)ncnc1SC; -0.104; -0.120
- CCC1=C(SC)N=CNC1=CC(=O)n1cncn1: CCc1c(CC(=O)n2cncn2)ncnc1SC; -0.006; -0.016
- CCC1=C(SC)NC=NC1=CC(=O)n1cncn1: CCc1c(CC(=O)n2cncn2)ncnc1SC; -0.865; -0.830
- CCC1=C(C(=O)OC)C(C#CO)=CNC1=CCO: CCc1c(CCO)ncc(C#CO)c1C(=O)OC; -0.842; -0.850
- CCc1c(CCO)ncc(C=C=O)c1C(=O)OC: CCc1c(CCO)ncc(C#CO)c1C(=O)OC; 1.313; 1.251
- CCC1=C(C(=O)OC)C(C=C=O)=CNC1=CCO: CCc1c(CCO)ncc(C#CO)c1C(=O)OC; 0.423; 0.373